Computed bond strengths (gas phase, 298.15 K, ±0.6 kcal/mol):

C=Cc1cccc(NCC(C)=O)c1:

{"bond": "C-C", "radicals_formed": "vinyl radical ([CH]=C) + CC(=O)CNc1c[c]ccc1", "bond_dissociation_enthalpy_kcal_per_mol": 115.7}
{"bond": "C-H", "radicals_formed": "C=Cc1[c]ccc(NCC(C)=O)c1 + hydrogen atom ([H])", "bond_dissociation_enthalpy_kcal_per_mol": 113.3}
{"bond": "C-H", "radicals_formed": "C=Cc1cc[c]c(NCC(C)=O)c1 + hydrogen atom ([H])", "bond_dissociation_enthalpy_kcal_per_mol": 113.1}
{"bond": "C-H", "radicals_formed": "C=Cc1c[c]cc(NCC(C)=O)c1 + hydrogen atom ([H])", "bond_dissociation_enthalpy_kcal_per_mol": 112.4}
{"bond": "C-H", "radicals_formed": "C=Cc1[c]c(NCC(C)=O)ccc1 + hydrogen atom ([H])", "bond_dissociation_enthalpy_kcal_per_mol": 112.2}
{"bond": "C-H", "radicals_formed": "[CH]=Cc1cccc(NCC(C)=O)c1 + hydrogen atom ([H])", "bond_dissociation_enthalpy_kcal_per_mol": 110.7}
{"bond": "C-H", "radicals_formed": "C=[C]c1cccc(NCC(C)=O)c1 + hydrogen atom ([H])", "bond_dissociation_enthalpy_kcal_per_mol": 103.3}
{"bond": "C-N", "radicals_formed": "C=Cc1c[c]ccc1 + CC(=O)C[NH]", "bond_dissociation_enthalpy_kcal_per_mol": 101.4}
{"bond": "C-H", "radicals_formed": "[CH2]C(=O)CNc1cccc(C=C)c1 + hydrogen atom ([H])", "bond_dissociation_enthalpy_kcal_per_mol": 96.1}
{"bond": "N-H", "radicals_formed": "C=Cc1cccc([N]CC(C)=O)c1 + hydrogen atom ([H])", "bond_dissociation_enthalpy_kcal_per_mol": 90.7}
{"bond": "C-C", "radicals_formed": "C=Cc1cccc(NC[C]=O)c1 + methyl radical ([CH3])", "bond_dissociation_enthalpy_kcal_per_mol": 87.2}
{"bond": "C-C", "radicals_formed": "[CH2]Nc1cccc(C=C)c1 + acetyl radical (C[C]=O)", "bond_dissociation_enthalpy_kcal_per_mol": 75.9}
{"bond": "C-H", "radicals_formed": "C=Cc1cccc(N[CH]C(C)=O)c1 + hydrogen atom ([H])", "bond_dissociation_enthalpy_kcal_per_mol": 75.9}
{"bond": "C-N", "radicals_formed": "C=Cc1cccc([NH])c1 + [CH2]C(C)=O", "bond_dissociation_enthalpy_kcal_per_mol": 68.7}

CCc1cc2ccc(Cc3ccccc3)cc2o1:

{"bond": "C-H", "radicals_formed": "CCc1[c]c2ccc(Cc3ccccc3)cc2o1 + hydrogen atom ([H])", "bond_dissociation_enthalpy_kcal_per_mol": 119.9}
{"bond": "C-H", "radicals_formed": "CCc1cc2ccc(Cc3ccccc3)[c]c2o1 + hydrogen atom ([H])", "bond_dissociation_enthalpy_kcal_per_mol": 114.8}
{"bond": "C-H", "radicals_formed": "CCc1cc2c[c]c(Cc3ccccc3)cc2o1 + hydrogen atom ([H])", "bond_dissociation_enthalpy_kcal_per_mol": 113.3}
{"bond": "C-H", "radicals_formed": "CCc1cc2[c]cc(Cc3ccccc3)cc2o1 + hydrogen atom ([H])", "bond_dissociation_enthalpy_kcal_per_mol": 113.1}
{"bond": "C-H", "radicals_formed": "CCc1cc2ccc(Cc3cc[c]cc3)cc2o1 + hydrogen atom ([H])", "bond_dissociation_enthalpy_kcal_per_mol": 112.8}
{"bond": "C-H", "radicals_formed": "CCc1cc2ccc(Cc3[c]cccc3)cc2o1 + hydrogen atom ([H])", "bond_dissociation_enthalpy_kcal_per_mol": 112.5}
{"bond": "C-H", "radicals_formed": "CCc1cc2ccc(Cc3c[c]ccc3)cc2o1 + hydrogen atom ([H])", "bond_dissociation_enthalpy_kcal_per_mol": 112.4}
{"bond": "C-C", "radicals_formed": "ethyl radical ([CH2]C) + [c]1cc2ccc(Cc3ccccc3)cc2o1", "bond_dissociation_enthalpy_kcal_per_mol": 112.2}
{"bond": "C-H", "radicals_formed": "[CH2]Cc1cc2ccc(Cc3ccccc3)cc2o1 + hydrogen atom ([H])", "bond_dissociation_enthalpy_kcal_per_mol": 102.2}
{"bond": "C-C", "radicals_formed": "CCc1cc2cc[c]cc2o1 + benzyl radical ([CH2]c1ccccc1)", "bond_dissociation_enthalpy_kcal_per_mol": 90.8}
{"bond": "C-C", "radicals_formed": "[CH2]c1ccc2cc(CC)oc2c1 + phenyl radical ([c]1ccccc1)", "bond_dissociation_enthalpy_kcal_per_mol": 89.7}
{"bond": "C-H", "radicals_formed": "C[CH]c1cc2ccc(Cc3ccccc3)cc2o1 + hydrogen atom ([H])", "bond_dissociation_enthalpy_kcal_per_mol": 83.9}
{"bond": "C-H", "radicals_formed": "CCc1cc2ccc([CH]c3ccccc3)cc2o1 + hydrogen atom ([H])", "bond_dissociation_enthalpy_kcal_per_mol": 82.6}
{"bond": "C-C", "radicals_formed": "methyl radical ([CH3]) + [CH2]c1cc2ccc(Cc3ccccc3)cc2o1", "bond_dissociation_enthalpy_kcal_per_mol": 74.2}

c1cc2c(nn1)OCC2:

{"bond": "C-H", "radicals_formed": "[c]1cnnc2c1CCO2 + hydrogen atom ([H])", "bond_dissociation_enthalpy_kcal_per_mol": 111.3}
{"bond": "C-H", "radicals_formed": "[c]1cc2c(nn1)OCC2 + hydrogen atom ([H])", "bond_dissociation_enthalpy_kcal_per_mol": 109.0}
{"bond": "C-H", "radicals_formed": "[CH]1Cc2ccnnc2O1 + hydrogen atom ([H])", "bond_dissociation_enthalpy_kcal_per_mol": 95.2}
{"bond": "C-H", "radicals_formed": "[CH]1COc2nnccc21 + hydrogen atom ([H])", "bond_dissociation_enthalpy_kcal_per_mol": 84.8}